## Computed bonds broken and formed (isolated molecules, 298.15 K, bond dissociation enthalpies in kJ/mol, ±2 kJ/mol)

NCS(=O)(=O)NCS + hydrogen peroxide (OO) → hydroxylamine (NO) + O=S(=O)(CO)NCS
Broken: N-C in NCS(=O)(=O)NCS 375.9, O-O in hydrogen peroxide (OO) 209.5
Formed: N-O in hydroxylamine (NO) 265.9, C-O in O=S(=O)(CO)NCS 399.8
ΔH = 585.4 - 665.7 = -80.3 kJ/mol

CSC=CC(C=O)c1ccc(C#N)cc1 + methane (C) → Cc1ccc(C#N)cc1 + CSC=CCC=O
Broken: C-C in CSC=CC(C=O)c1ccc(C#N)cc1 325.7, C-H in methane (C) 438.0
Formed: C-C in Cc1ccc(C#N)cc1 435.8, C-H in CSC=CCC=O 316.3
ΔH = 763.7 - 752.1 = 11.6 kJ/mol

C=Cc1ccc(S(C)(=O)=O)nn1 + chloromethane (CCl) → Cc1ccc(S(C)(=O)=O)nn1 + vinyl chloride (C=CCl)
Broken: C-C in C=Cc1ccc(S(C)(=O)=O)nn1 480.1, C-Cl in chloromethane (CCl) 349.7
Formed: C-C in Cc1ccc(S(C)(=O)=O)nn1 431.1, C-Cl in vinyl chloride (C=CCl) 396.0
ΔH = 829.8 - 827.1 = 2.7 kJ/mol

C=CC1CCCC(C2CC2)O1 + hydrogen chloride (Cl) → C=CC1CCCC(Cl)O1 + cyclopropane (C1CC1)
Broken: C-C in C=CC1CCCC(C2CC2)O1 407.5, Cl-H in hydrogen chloride (Cl) 431.1
Formed: C-Cl in C=CC1CCCC(Cl)O1 356.4, C-H in cyclopropane (C1CC1) 454.7
ΔH = 838.6 - 811.1 = 27.5 kJ/mol